## Heats of reaction (computed, isolated molecules, 298.15 K, machine-learned potential, ±0.6 kcal/mol)

reaction: heat of reaction (kcal/mol), ΔG (kcal/mol), log10 K
CCN=CCC#N + ClCl = CCN=CC(Cl)C#N + Cl: -22.6, -22.2, 16.2
CCN=CCC#N + O = CCN=CCC(N)=O: -20.2, -8.6, 6.3
COC(=O)CC(F)CO + O = CO + O=C(O)CC(F)CO: 5.8, 4.3, -3.1
COC(=O)CC(F)CO + ClCl = COC(=O)C(Cl)C(F)CO + Cl: -23.8, -23.1, 17.0
Fc1ccc(C=CCBr)cc1 + O = OC(CBr)Cc1ccc(F)cc1: -10.1, 1.9, -1.4
Fc1ccc(C=CCBr)cc1 + ClCl = Fc1ccc(C=CCBr)c(Cl)c1 + Cl: -28.2, -27.5, 20.1
COC(=O)C1CCN(S)C1 + ClCl = COC(=O)C1CCN(S)C1Cl + Cl: -34.8, -34.2, 25.1
COC(=O)C1CCN(S)C1 + O = CO + O=C(O)C1CCN(S)C1: 5.1, 3.8, -2.8